## Computed bond lengths and angles of CP(C)C1(NS(=O)(=O)c2ccnnn2)CCCCC1 (gas phase, atoms numbered as in the SMILES, hydrogens last)

bond	length (Å)
C1-P2	1.836
P2-C3	1.832
P2-C4	1.890
C4-N5	1.484
N5-S6	1.603
S6=O7	1.425
S6=O8	1.425
S6-C9	1.789
C9:C10	1.381
C10:C11	1.381
C11:N12	1.338
N12:N13	1.320
N13:N14	1.325
C4-C15	1.534
C15-C16	1.528
C16-C17	1.523
C17-C18	1.524
C18-C19	1.525
C19-C4	1.538
N14:C9	1.330
C1-H20	1.090
C1-H21	1.089
C1-H22	1.090
C3-H23	1.090
C3-H24	1.089
C3-H25	1.090
N5-H26	1.011
C10-H27	1.079
C11-H28	1.081
C15-H29	1.095
C15-H30	1.088
C16-H31	1.092
C16-H32	1.091
C17-H33	1.094
C17-H34	1.090
C18-H35	1.092
C18-H36	1.091
C19-H37	1.094
C19-H38	1.094

angle	value (degrees)
C1-P2-C3	98.7
C1-P2-C4	100.3
C3-P2-C4	100.5
P2-C4-N5	110.1
P2-C4-C15	109.5
P2-C4-C19	109.9
N5-C4-C15	112.2
N5-C4-C19	106.1
C15-C4-C19	108.9
C4-N5-S6	130.4
N5-S6-O7	106.3
N5-S6-O8	110.3
N5-S6-C9	107.2
O7-S6-O8	121.6